Computed conformers (gas phase, atoms numbered as in the SMILES, hydrogens last, ±0.1 kcal/mol):

**O=C(S)C(=O)c1ccc(Cl)cc1**

conformer: shape | energy above the lowest (kcal/mol)
1: O1-C2-S3-H13 174°; O1-C2-C4-O5 -161°; C2-C4-C6-C7 18° | 0.00
2: O1-C2-S3-H13 -3°; O1-C2-C4-O5 -168°; C2-C4-C6-C7 14° | 0.05

17
O=C(S)C(=O)c1ccc(Cl)cc1 conformer 1, 0.00 kcal/mol
O -0.774 1.616 2.347
C -0.050 2.192 1.576
S 0.285 3.916 1.716
C 0.677 1.462 0.416
O 1.639 1.996 -0.095
C 0.202 0.125 -0.013
C -1.063 -0.384 0.291
C -1.455 -1.620 -0.204
C -0.575 -2.348 -0.992
Cl -1.058 -3.889 -1.602
C 0.691 -1.860 -1.305
C 1.069 -0.621 -0.819
H 1.192 3.917 0.730
H -1.743 0.177 0.911
H -2.433 -2.019 0.019
H 1.356 -2.446 -1.920
H 2.041 -0.213 -1.057

17
O=C(S)C(=O)c1ccc(Cl)cc1 conformer 2, 0.05 kcal/mol
O -2.384 1.426 -0.805
C -2.004 1.683 0.307
S -2.715 2.917 1.363
C -0.852 0.959 1.034
O -0.742 1.186 2.221
C 0.042 0.026 0.313
C 0.106 -0.065 -1.080
C 0.998 -0.945 -1.679
C 1.814 -1.737 -0.883
Cl 2.911 -2.840 -1.628
C 1.764 -1.660 0.506
C 0.882 -0.773 1.097
H -3.579 3.282 0.407
H -0.538 0.541 -1.695
H 1.059 -1.022 -2.754
H 2.409 -2.288 1.103
H 0.827 -0.688 2.172

**O=C([SiH3])C(=O)c1ccc(F)cc1**

1: O1-C2-C4-O5 -166°; C2-C4-C6-C7 7° | 0.00
2: O1-C2-C4-O5 -159°; C2-C4-C6-C7 7° | 0.02

19
O=C([SiH3])C(=O)c1ccc(F)cc1 conformer 1, 0.00 kcal/mol
O 2.036 -1.061 1.218
C 0.955 -0.875 1.736
Si 0.529 -1.430 3.537
C -0.187 -0.086 1.068
O -1.075 0.222 1.847
C -0.216 0.286 -0.360
C 0.738 -0.159 -1.281
C 0.643 0.209 -2.616
C -0.406 1.021 -3.006
F -0.499 1.379 -4.292
C -1.369 1.479 -2.120
C -1.267 1.104 -0.792
H -0.731 -2.190 3.547
H 0.446 -0.251 4.413
H 1.651 -2.291 3.948
H 1.553 -0.783 -0.954
H 1.366 -0.120 -3.347
H -2.169 2.110 -2.477
H -1.998 1.435 -0.069

19
O=C([SiH3])C(=O)c1ccc(F)cc1 conformer 2, 0.02 kcal/mol
O 0.184 -1.058 -2.374
C 1.113 -0.938 -1.603
Si 2.860 -1.701 -1.911
C 1.050 -0.066 -0.337
O 2.150 0.254 0.083
C -0.207 0.358 0.310
C -1.460 -0.116 -0.092
C -2.606 0.287 0.582
C -2.476 1.163 1.644
F -3.577 1.553 2.295
C -1.249 1.653 2.066
C -0.113 1.241 1.392
H 3.318 -2.385 -0.691
H 3.806 -0.650 -2.316
H 2.673 -2.668 -3.006
H -1.540 -0.789 -0.929
H -3.586 -0.063 0.294
H -1.203 2.333 2.902
H 0.863 1.593 1.691